Vibrations, computed (gas phase, harmonic):

CC(=O)N[C@@H](C)c1cnccn1, C8H11N3O

Harmonic vibrations (cm^-1): 32, 47, 61, 93, 129, 143, 234, 263, 291, 311, 391, 418, 496, 508, 552, 606, 622, 656, 686, 782, 826, 861, 919, 959, 990, 992, 1013, 1037, 1061, 1063, 1088, 1116, 1152, 1198, 1208, 1249, 1274, 1321, 1356, 1379, 1403, 1408, 1440, 1480, 1488, 1498, 1507, 1512, 1548, 1584, 1629, 1736, 3040, 3058, 3066, 3120, 3141, 3142, 3151, 3172, 3183, 3201, 3626
Zero-point energy: 118.0 kcal/mol
Entropy at 298.15 K (vibrations below 60 cm^-1 counted as 60): 452.7 J/(mol K)
Rotational constants (GHz): 2.200, 0.507, 0.450

CC(=O)N[C@@H](C)c1conn1, C6H9N3O2

Harmonic vibrations (cm^-1): 36, 50, 74, 84, 170, 183, 220, 260, 315, 363, 401, 473, 504, 607, 634, 637, 659, 697, 752, 870, 915, 970, 979, 1011, 1033, 1050, 1062, 1135, 1144, 1178, 1265, 1275, 1311, 1356, 1401, 1410, 1422, 1435, 1480, 1493, 1501, 1507, 1539, 1623, 1736, 3051, 3059, 3090, 3133, 3142, 3142, 3153, 3299, 3645
Zero-point energy: 98.5 kcal/mol
Entropy at 298.15 K (vibrations below 60 cm^-1 counted as 60): 437.4 J/(mol K)
Rotational constants (GHz): 1.784, 0.795, 0.643

CC(=O)N[C@@H](C)n1nnnc1C#N, C6H8N6O

Harmonic vibrations (cm^-1): 6, 38, 56, 72, 114, 145, 175, 191, 232, 266, 312, 355, 439, 457, 483, 510, 574, 599, 610, 662, 716, 734, 748, 925, 972, 1009, 1018, 1054, 1063, 1102, 1141, 1176, 1214, 1252, 1268, 1290, 1352, 1408, 1426, 1440, 1452, 1478, 1494, 1499, 1506, 1521, 1539, 1766, 2308, 3059, 3060, 3113, 3140, 3146, 3154, 3162, 3633
Zero-point energy: 98.1 kcal/mol
Entropy at 298.15 K (vibrations below 60 cm^-1 counted as 60): 472.8 J/(mol K)
Rotational constants (GHz): 1.047, 0.676, 0.592

CC(=O)N[C@@H](C=O)C(=O)c1nnno1, C6H6N4O4

Harmonic vibrations (cm^-1): 25, 41, 53, 74, 89, 116, 144, 165, 187, 240, 273, 309, 359, 444, 514, 545, 564, 630, 663, 675, 691, 713, 739, 776, 879, 964, 983, 1011, 1034, 1052, 1059, 1065, 1151, 1221, 1250, 1292, 1350, 1404, 1408, 1410, 1423, 1478, 1490, 1542, 1560, 1724, 1767, 1793, 2996, 3027, 3061, 3143, 3160, 3607
Zero-point energy: 84.8 kcal/mol
Entropy at 298.15 K (vibrations below 60 cm^-1 counted as 60): 487.5 J/(mol K)
Rotational constants (GHz): 0.877, 0.643, 0.526

CC(=O)N[C@@H](CCO)[P@@](C)c1nc[nH]c1Br, C9H15BrN3O2P

Harmonic vibrations (cm^-1): 16, 31, 57, 59, 80, 91, 102, 113, 162, 176, 185, 190, 201, 227, 249, 269, 292, 333, 382, 414, 438, 461, 482, 492, 523, 524, 601, 635, 644, 653, 700, 724, 776, 836, 846, 893, 907, 921, 941, 974, 1000, 1003, 1038, 1061, 1102, 1111, 1119, 1137, 1199, 1210, 1217, 1231, 1265, 1312, 1324, 1337, 1358, 1385, 1404, 1409, 1444, 1457, 1464, 1475, 1478, 1485, 1495, 1499, 1512, 1532, 1550, 1721, 3011, 3040, 3044, 3056, 3064, 3085, 3102, 3130, 3139, 3151, 3152, 3260, 3616, 3661, 3687
Zero-point energy: 154.6 kcal/mol
Entropy at 298.15 K (vibrations below 60 cm^-1 counted as 60): 581.0 J/(mol K)
Rotational constants (GHz): 0.490, 0.268, 0.208

CC(=O)N[C@@H](CCO[C@@H](O)c1cocn1)c1ccccc1, C15H18N2O4

Harmonic vibrations (cm^-1): 24, 28, 32, 41, 63, 71, 82, 95, 121, 152, 171, 177, 208, 223, 249, 267, 276, 353, 376, 382, 409, 422, 446, 502, 510, 528, 546, 584, 603, 612, 628, 630, 645, 713, 733, 763, 777, 792, 795, 862, 862, 868, 887, 927, 931, 952, 979, 991, 1007, 1018, 1025, 1043, 1049, 1057, 1063, 1094, 1099, 1115, 1128, 1140, 1156, 1168, 1175, 1198, 1225, 1239, 1261, 1280, 1301, 1310, 1313, 1334, 1348, 1354, 1357, 1375, 1382, 1392, 1420, 1439, 1456, 1471, 1483, 1484, 1497, 1498, 1523, 1531, 1560, 1634, 1645, 1653, 1738, 3000, 3037, 3039, 3045, 3048, 3084, 3104, 3125, 3163, 3167, 3180, 3189, 3197, 3208, 3293, 3299, 3602, 3783
Zero-point energy: 200.0 kcal/mol
Entropy at 298.15 K (vibrations below 60 cm^-1 counted as 60): 607.6 J/(mol K)
Rotational constants (GHz): 0.585, 0.191, 0.164